# Conformers (calculated, isolated molecules, atoms numbered as in the SMILES, hydrogens last, machine-learned potential, ±0.4 kJ/mol)

## C=C(NO)[C@@]12CC[C@@](CC)(C(F)(F)F)C[C@@H]1S[C@@H]2C#N

conformer	shape	relative energy (kJ/mol)
1	C1-C2-N3-O4 15°; C2-N3-O4-H24 -121°; C1-C2-C5-C6 -109°; C7-C8-C9-C10 51°; C7-C8-C11-F12 60°	0.00
2	C1-C2-N3-O4 17°; C2-N3-O4-H24 -120°; C1-C2-C5-C6 -99°; C7-C8-C9-C10 -172°; C7-C8-C11-F12 179°	1.28
3	C1-C2-N3-O4 19°; C2-N3-O4-H24 -121°; C1-C2-C5-C6 -99°; C7-C8-C9-C10 69°; C7-C8-C11-F12 -50°	1.35
4	C1-C2-N3-O4 128°; C2-N3-O4-H24 133°; C1-C2-C5-C6 -90°; C7-C8-C9-C10 69°; C7-C8-C11-F12 -170°	1.78
5	C1-C2-N3-O4 21°; C2-N3-O4-H24 -120°; C1-C2-C5-C6 20°; C7-C8-C9-C10 -170°; C7-C8-C11-F12 -179°	2.92

## C=C(NO)[C@@]12CC[C@@](CC)(C(F)(F)F)C[C@H]1S[C@H]2C#N

conformer	shape	relative energy (kJ/mol)
1	C1-C2-N3-O4 13°; C2-N3-O4-H24 -118°; C1-C2-C5-C6 43°; C7-C8-C9-C10 59°; C7-C8-C11-F12 -174°; C2 on C5 axial; C18 on C5 equatorial; C9 on C8 axial; C11 on C8 equatorial; S17 on C16 equatorial	0.00
2	C1-C2-N3-O4 13°; C2-N3-O4-H24 -117°; C1-C2-C5-C6 35°; C7-C8-C9-C10 -67°; C7-C8-C11-F12 62°	4.00
3	C1-C2-N3-O4 -12°; C2-N3-O4-H24 122°; C1-C2-C5-C6 -139°; C7-C8-C9-C10 -68°; C7-C8-C11-F12 61°	7.66
4	C1-C2-N3-O4 -124°; C2-N3-O4-H24 -138°; C1-C2-C5-C6 -143°; C7-C8-C9-C10 63°; C7-C8-C11-F12 -52°; C2 on C5 axial; C18 on C5 equatorial; C9 on C8 axial; C11 on C8 equatorial; S17 on C16 equatorial	9.20

## C=C(NO)[C@@H]1CSCO1

conformer	shape	relative energy (kJ/mol)
1	C1-C2-N3-O4 -17°; C2-N3-O4-H13 120°; C1-C2-C5-C6 -106°	0.00
2	C1-C2-N3-O4 17°; C2-N3-O4-H13 -119°; C1-C2-C5-C6 -17°	3.64
3	C1-C2-N3-O4 18°; C2-N3-O4-H13 -120°; C1-C2-C5-C6 4°	4.60
4	C1-C2-N3-O4 15°; C2-N3-O4-H13 -118°; C1-C2-C5-C6 109°	11.23
5	C1-C2-N3-O4 114°; C2-N3-O4-H13 106°; C1-C2-C5-C6 -133°	12.77

## C=C(NO)[C@@H]1NC[C@@H](C(F)(F)F)O1

conformer	shape	relative energy (kJ/mol)
1	C1-C2-N3-O4 -14°; C2-N3-O4-H17 119°; C1-C2-C5-N6 -111°; C7-C8-C9-F10 60°	0.00
2	C1-C2-N3-O4 17°; C2-N3-O4-H17 -120°; C1-C2-C5-N6 -19°; C7-C8-C9-F10 60°	2.28
3	C1-C2-N3-O4 -17°; C2-N3-O4-H17 119°; C1-C2-C5-N6 112°; C7-C8-C9-F10 59°	4.73
4	C1-C2-N3-O4 -136°; C2-N3-O4-H17 32°; C1-C2-C5-N6 -135°; C7-C8-C9-F10 59°; hydrogen bond O4-H···O13 2.23 Å	13.64

## C=C(NO)[C@@H]1NC[C@H](C(F)(F)F)O1

conformer	shape	relative energy (kJ/mol)
1	C1-C2-N3-O4 -17°; C2-N3-O4-H17 119°; C1-C2-C5-N6 112°; C7-C8-C9-F10 -172°	0.00
2	C1-C2-N3-O4 17°; C2-N3-O4-H17 -120°; C1-C2-C5-N6 -20°; C7-C8-C9-F10 180°	0.85
3	C1-C2-N3-O4 -15°; C2-N3-O4-H17 119°; C1-C2-C5-N6 130°; C7-C8-C9-F10 64°	3.46
4	C1-C2-N3-O4 17°; C2-N3-O4-H17 52°; C1-C2-C5-N6 -20°; C7-C8-C9-F10 -59°	5.99
5	C1-C2-N3-O4 -15°; C2-N3-O4-H17 120°; C1-C2-C5-N6 -106°; C7-C8-C9-F10 -59°	10.96

## C=C(NO)N[C@@H]1NC(Cl)(Cl)[C@@](C(=O)SC)(C(F)(F)F)C(F)(F)[C@H]1S

conformer	shape	relative energy (kJ/mol)
1	C1-C2-N3-O4 -8°; C2-N3-O4-H28 118°; C1-C2-N5-C6 -6°; C2-N5-C6-N7 -72°; C8-C11-C12-O13 -77°; N5 on C6 equatorial; Cl9 on C8 equatorial; Cl10 on C8 axial; C12 on C11 axial; C16 on C11 equatorial; F21 on C20 axial; F22 on C20 equatorial; S24 on C23 equatorial	0.00
2	C1-C2-N3-O4 134°; C2-N3-O4-H28 -45°; C1-C2-N5-C6 -42°; C2-N5-C6-N7 86°; C8-C11-C12-O13 126°; N5 on C6 equatorial; Cl9 on C8 equatorial; Cl10 on C8 axial; C12 on C11 axial; C16 on C11 equatorial; F21 on C20 axial; F22 on C20 equatorial; S24 on C23 equatorial	10.68
3	C1-C2-N3-O4 -121°; C2-N3-O4-H28 46°; C1-C2-N5-C6 -134°; C2-N5-C6-N7 -100°; C8-C11-C12-O13 -81°; N5 on C6 equatorial; Cl9 on C8 equatorial; Cl10 on C8 axial; C12 on C11 axial; C16 on C11 equatorial; F21 on C20 axial; F22 on C20 equatorial; S24 on C23 equatorial; hydrogen bond N7-H···O4 2.05 Å	10.94
4	C1-C2-N3-O4 29°; C2-N3-O4-H28 -121°; C1-C2-N5-C6 -81°; C2-N5-C6-N7 63°; C8-C11-C12-O13 -57°; N5 on C6 equatorial; Cl9 on C8 axial; Cl10 on C8 equatorial; C12 on C11 axial; C16 on C11 equatorial; F21 on C20 axial; F22 on C20 equatorial; S24 on C23 equatorial; hydrogen bond N7-H···O13 2.19 Å	16.33
5	C1-C2-N3-O4 -9°; C2-N3-O4-H28 116°; C1-C2-N5-C6 -23°; C2-N5-C6-N7 72°; C8-C11-C12-O13 126°; N5 on C6 equatorial; Cl9 on C8 equatorial; Cl10 on C8 axial; C12 on C11 axial; C16 on C11 equatorial; F21 on C20 axial; F22 on C20 equatorial; S24 on C23 equatorial	18.00